Bond strengths, computed (isolated molecules, 298.15 K, ±2 kJ/mol)

CC1CCCC(CN)C1:

bond	radicals formed	bond dissociation enthalpy (kJ/mol)
C-H	[CH2]C1CCCC(CN)C1 + hydrogen atom, [H]	427
C-H	CC1[CH]CCC(CN)C1 + hydrogen atom, [H]	416
C-H	CC1[CH]C(CN)CCC1 + hydrogen atom, [H]	415
C-H	CC1CC[CH]C(CN)C1 + hydrogen atom, [H]	414
N-H	CC1CCCC(C[NH])C1 + hydrogen atom, [H]	414
C-H	CC1C[CH]CC(CN)C1 + hydrogen atom, [H]	414
C-H	CC1CCC[C](CN)C1 + hydrogen atom, [H]	408
C-H	C[C]1CCCC(CN)C1 + hydrogen atom, [H]	407
C-H	CC1CCCC([CH]N)C1 + hydrogen atom, [H]	386
C-C	methyl radical, [CH3] + NCC1C[CH]CCC1	373
C-N	[CH2]C1CCCC(C)C1 + amino radical, [NH2]	359
C-C	CC1C[CH]CCC1 + [CH2]N	341

CC1CCCC(CO)C1:

bond	radicals formed	bond dissociation enthalpy (kJ/mol)
O-H	CC1CCCC(C[O])C1 + hydrogen atom, [H]	436
C-H	[CH2]C1CCCC(CO)C1 + hydrogen atom, [H]	425
C-H	CC1[CH]C(CO)CCC1 + hydrogen atom, [H]	416
C-H	CC1[CH]CCC(CO)C1 + hydrogen atom, [H]	416
C-H	CC1CC[CH]C(CO)C1 + hydrogen atom, [H]	415
C-H	CC1C[CH]CC(CO)C1 + hydrogen atom, [H]	414
C-H	CC1CCC[C](CO)C1 + hydrogen atom, [H]	408
C-H	C[C]1CCCC(CO)C1 + hydrogen atom, [H]	407
C-H	CC1CCCC([CH]O)C1 + hydrogen atom, [H]	398
C-O	[CH2]C1CCCC(C)C1 + hydroxyl radical, [OH]	395
C-C	methyl radical, [CH3] + OCC1C[CH]CCC1	373
C-C	CC1C[CH]CCC1 + [CH2]O	359

CC1CCCC(S(C)(=O)=O)C1:

bond	radicals formed	bond dissociation enthalpy (kJ/mol)
C-H	[CH2]S(=O)(=O)C1CCCC(C)C1 + hydrogen atom, [H]	436
C-H	[CH2]C1CCCC(S(C)(=O)=O)C1 + hydrogen atom, [H]	428
C-H	CC1CC[CH]C(S(C)(=O)=O)C1 + hydrogen atom, [H]	418
C-H	CC1[CH]C(S(C)(=O)=O)CCC1 + hydrogen atom, [H]	417
C-H	CC1[CH]CCC(S(C)(=O)=O)C1 + hydrogen atom, [H]	417
C-H	CC1C[CH]CC(S(C)(=O)=O)C1 + hydrogen atom, [H]	415
C-H	C[C]1CCCC(S(C)(=O)=O)C1 + hydrogen atom, [H]	407
C-H	CC1CCC[C](S(C)(=O)=O)C1 + hydrogen atom, [H]	406
C-C	methyl radical, [CH3] + CS(=O)(=O)C1C[CH]CCC1	375
C-S	CC1C[CH]CCC1 + C[S](=O)=O	303
C-S	CC1CCCC([S](=O)=O)C1 + methyl radical, [CH3]	297

CCC1CCCC(C(=O)O)C1:

bond	radicals formed	bond dissociation enthalpy (kJ/mol)
O-H	CCC1CCCC(C([O])=O)C1 + hydrogen atom, [H]	457
C-O	CCC1CCCC([C]=O)C1 + hydroxyl radical, [OH]	456
C-H	[CH2]CC1CCCC(C(=O)O)C1 + hydrogen atom, [H]	424
C-H	CCC1CC[CH]C(C(=O)O)C1 + hydrogen atom, [H]	418
C-H	CCC1[CH]C(C(=O)O)CCC1 + hydrogen atom, [H]	416
C-H	CCC1[CH]CCC(C(=O)O)C1 + hydrogen atom, [H]	416
C-H	CCC1C[CH]CC(C(=O)O)C1 + hydrogen atom, [H]	414
C-H	C[CH]C1CCCC(C(=O)O)C1 + hydrogen atom, [H]	413
C-H	CC[C]1CCCC(C(=O)O)C1 + hydrogen atom, [H]	408
C-C	CCC1C[CH]CCC1 + O=[C]O	385
C-H	CCC1CCC[C](C(=O)O)C1 + hydrogen atom, [H]	379
C-C	methyl radical, [CH3] + [CH2]C1CCCC(C(=O)O)C1	373
C-C	ethyl radical, [CH2]C + O=C(O)C1C[CH]CCC1	368